Reaction enthalpies from bond strengths, calculated (gas phase, 298.15 K, bond dissociation enthalpies in kcal/mol, from a machine-learned potential, ±0.5 kcal/mol)

Fc1ccc(Br)cc1 + ammonia (N) -> NF + bromobenzene (Brc1ccccc1)
Broken: F-C in Fc1ccc(Br)cc1 126.4, N-H in ammonia (N) 107.2
Formed: F-N in NF 69.7, C-H in bromobenzene (Brc1ccccc1) 113.4
ΔH = 233.6 - 183.1 = 50.5 kcal/mol

Fc1ccc(Cl)cc1 + water (O) -> Oc1ccc(F)cc1 + hydrogen chloride (Cl)
Broken: C-Cl in Fc1ccc(Cl)cc1 97.0, O-H in water (O) 118.6
Formed: C-O in Oc1ccc(F)cc1 111.1, Cl-H in hydrogen chloride (Cl) 103.0
ΔH = 215.6 - 214.1 = 1.5 kcal/mol